## Deprotonation enthalpies of CN(C)CNC(=O)Cc1ccccc1 (calculated, gas phase, 298.15 K, from a machine-learned potential, ±0.6 kcal/mol)

| ion formed | atom | deprotonation enthalpy (kcal/mol) |
| --- | --- | --- |
| CN(C)C[N-]C(=O)Cc1ccccc1 | N | 354.7 |
| CN(C)CNC(=O)[CH-]c1ccccc1 | C | 357.8 |